# Computed reaction enthalpies from bond strengths (isolated molecules, 298.15 K, bond dissociation enthalpies in kcal/mol, ±0.5 kcal/mol)

Cc1cc(C(C)C)no1 + hydrogen chloride (Cl) -> CC(C)c1cc(CCl)on1 + hydrogen ([H][H]); broken C-H in Cc1cc(C(C)C)no1 90.1, Cl-H in hydrogen chloride (Cl) 103.0; formed C-Cl in CC(C)c1cc(CCl)on1 69.1, H-H in hydrogen ([H][H]) 104.1; ΔH 193.1 - 173.2 = 19.9 kcal/mol

Cc1cc(C(C)C)on1 + hydrogen chloride (Cl) -> CC(C)c1cc(Cl)no1 + methane (C); broken C-C in Cc1cc(C(C)C)on1 109.5, Cl-H in hydrogen chloride (Cl) 103.0; formed C-Cl in CC(C)c1cc(Cl)no1 98.0, C-H in methane (C) 104.7; ΔH 212.5 - 202.7 = 9.8 kcal/mol

Cc1cc(C2CC2)no1 + hydrogen bromide (Br) -> bromomethane (CBr) + c1cc(C2CC2)no1; broken C-C in Cc1cc(C2CC2)no1 111.7, Br-H in hydrogen bromide (Br) 87.2; formed C-Br in bromomethane (CBr) 70.2, C-H in c1cc(C2CC2)no1 118.1; ΔH 198.9 - 188.3 = 10.6 kcal/mol